**Deprotonation enthalpies of OC(=Cc1ccncc1)Cc1ccc(Cl)cc1 (calculated, gas phase, 298.15 K, ±0.6 kcal/mol)**

ion formed	atom	deprotonation enthalpy (kcal/mol)
[O-]C(=Cc1ccncc1)Cc1ccc(Cl)cc1	O	328.4